Deprotonation enthalpies, calculated (gas phase, 298.15 K, machine-learned potential, ±0.5 kcal/mol):

COC1CC(=O)N(C(N)=O)C1:

| ion formed | atom | deprotonation enthalpy (kcal/mol) |
| --- | --- | --- |
| COC1[CH-]C(=O)N(C(N)=O)C1 | C | 351.4 |
| COC1CC(=O)N(C([NH-])=O)C1 | N | 359.0 |

C#CCCC=C=CC(N)=O:

| ion formed | atom | deprotonation enthalpy (kcal/mol) |
| --- | --- | --- |
| C#CCCC=C=CC([NH-])=O | N | 356.6 |
| [C-]#CCCC=C=CC(N)=O | C | 363.0 |